## Proton affinities of Cc1nnccc1NCN (computed, gas phase, 298.15 K, ±0.5 kcal/mol)

| ion formed | atom | proton affinity (kcal/mol) |
| --- | --- | --- |
| Cc1n[nH+]ccc1NCN | N | 239.7 |
| Cc1[nH+]nccc1NCN | N | 233.9 |
| Cc1nnccc1NC[NH3+] | N | 209.0 |
| Cc1nnccc1[NH2+]CN | N | 207.7 |